Calculated electron affinities of radicals (isolated molecules, 298.15 K, ±0.5 kcal/mol)

radical: anion | electron affinity (kcal/mol)
[CH2]C(=O)OCC(C)S: [CH2-]C(=O)OCC(C)S | 46.4
[CH2]C(=O)OCC(C)P(C)(C)=O: [CH2-]C(=O)OCC(C)P(C)(C)=O | 50.0
[CH2]C(=O)OCC(C)[N+](=O)[O-]: [CH2-]C(=O)OCC(C)[N+](=O)[O-] | 50.9
CC(=O)OCC(C)[S]: CC(=O)OCC(C)[S-] | 55.3